Calculated tautomeric equilibria (gas phase, 298.15 K, ±2 kJ/mol):

tautomer A	tautomer B	ΔH (A to B) (kJ/mol)	ΔG (A to B) (kJ/mol)
COc1ccc(C(=O)CC2CCC2)cc1	COc1ccc(C(O)=CC2CCC2)cc1	50.5	49.7
C=CCN(C)C(=O)CC(C)=O	C=CCN(C)C(O)=CC(=C)O	122.6	125.9
C=CCN(C)C(=O)CC(C)=O	C=CCN(C)C(=O)C=C(C)O	-5.3	-3.2
C=CCN(C)C(=O)CC(C)=O	C=CCN(C)C(O)=CC(C)=O	10.9	14.1
C=CCN(C)C(=O)CC(C)=O	C=CCN(C)C(=O)CC(=C)O	42.5	45.4